Acidities of CC(=O)NC1CCC(N(C)C)C(C(C)C)C1, computed (gas phase, 298.15 K, from a machine-learned potential, ±0.6 kcal/mol)

{"ion_formed": "CC(=O)[N-]C1CCC(N(C)C)C(C(C)C)C1", "atom": "N", "deprotonation_enthalpy_kcal_per_mol": 357.1}
{"ion_formed": "[CH2-]C(=O)NC1CCC(N(C)C)C(C(C)C)C1", "atom": "C", "deprotonation_enthalpy_kcal_per_mol": 375.1}